Enthalpies of homolysis, computed (gas phase, 298.15 K, ±2 kJ/mol)

C#CN(O)c1[nH]cnc1C(C)=O:

{"bond": "C-H", "radicals_formed": "C#CN(O)c1[nH][c]nc1C(C)=O + [H]", "enthalpy_of_homolysis_kj_per_mol": 488.6}
{"bond": "C-C", "radicals_formed": "C#CN(O)c1[c]nc[nH]1 + C[C]=O", "enthalpy_of_homolysis_kj_per_mol": 464.9}
{"bond": "C-H", "radicals_formed": "[C]#CN(O)c1[nH]cnc1C(C)=O + [H]", "enthalpy_of_homolysis_kj_per_mol": 463.9}
{"bond": "C-H", "radicals_formed": "C#CN(O)c1[nH]cnc1C([CH2])=O + [H]", "enthalpy_of_homolysis_kj_per_mol": 401.2}
{"bond": "C-C", "radicals_formed": "C#CN(O)c1[nH]cnc1[C]=O + [CH3]", "enthalpy_of_homolysis_kj_per_mol": 380.3}
{"bond": "C-N", "radicals_formed": "C#C[N]O + CC(=O)c1[c][nH]cn1", "enthalpy_of_homolysis_kj_per_mol": 359.8}
{"bond": "C-N", "radicals_formed": "[C]#C + CC(=O)c1nc[nH]c1[N]O", "enthalpy_of_homolysis_kj_per_mol": 359.2}
{"bond": "N-H", "radicals_formed": "C#CN(O)C1=C(C(C)=O)N=C[N]1 + [H]", "enthalpy_of_homolysis_kj_per_mol": 348.8}
{"bond": "O-H", "radicals_formed": "C#CN([O])c1[nH]cnc1C(C)=O + [H]", "enthalpy_of_homolysis_kj_per_mol": 336.3}
{"bond": "N-O", "radicals_formed": "C#C[N]c1[nH]cnc1C(C)=O + [OH]", "enthalpy_of_homolysis_kj_per_mol": 164.5}

CCNc1nnsn1:

{"bond": "C-N", "radicals_formed": "CC[NH] + [c]1nnsn1", "enthalpy_of_homolysis_kj_per_mol": 467.1}
{"bond": "C-H", "radicals_formed": "[CH2]CNc1nnsn1 + [H]", "enthalpy_of_homolysis_kj_per_mol": 428.1}
{"bond": "N-H", "radicals_formed": "CC[N]c1nnsn1 + [H]", "enthalpy_of_homolysis_kj_per_mol": 402.6}
{"bond": "C-H", "radicals_formed": "C[CH]Nc1nnsn1 + [H]", "enthalpy_of_homolysis_kj_per_mol": 385.0}
{"bond": "C-C", "radicals_formed": "[CH3] + [CH2]Nc1nnsn1", "enthalpy_of_homolysis_kj_per_mol": 346.4}
{"bond": "C-N", "radicals_formed": "[CH2]C + [NH]c1nnsn1", "enthalpy_of_homolysis_kj_per_mol": 343.9}